Conformers (computed, isolated molecules, atoms numbered as in the SMILES, hydrogens last, machine-learned potential, ±0.4 kJ/mol)

CCCC#CCO

| conformer | shape | relative energy (kJ/mol) |
| --- | --- | --- |
| 1 | C1-C2-C3-C4 -63°; C5-C6-O7-H17 47° | 0.00 |
| 2 | C1-C2-C3-C4 63°; C5-C6-O7-H17 -46° | 0.29 |
| 3 | C1-C2-C3-C4 63°; C5-C6-O7-H17 49° | 0.31 |
| 4 | C1-C2-C3-C4 180°; C5-C6-O7-H17 47° | 0.57 |
| 5 | C1-C2-C3-C4 62°; C5-C6-O7-H17 179° | 6.45 |

CS[C@H]1CCC(=O)[C@H](C2CC2)C1

| conformer | shape | relative energy (kJ/mol) |
| --- | --- | --- |
| 1 | C1-S2-C3-C4 170°; C6-C8-C9-C10 79° | 0.00 |
| 2 | C1-S2-C3-C4 68°; C6-C8-C9-C10 78° | 0.00 |
| 3 | C1-S2-C3-C4 166°; C6-C8-C9-C10 87° | 9.38 |
| 4 | C1-S2-C3-C4 69°; C6-C8-C9-C10 -4° | 9.51 |
| 5 | C1-S2-C3-C4 173°; C6-C8-C9-C10 -19° | 9.75 |

C#COB(O)c1cccc(CN)c1

| conformer | shape | relative energy (kJ/mol) |
| --- | --- | --- |
| 1 | C2-O3-B4-O5 0°; O3-B4-O5-H15 0°; O3-B4-C6-C7 0°; C9-C10-C11-N12 -44°; C10-C11-N12-H21 -65° | 0.00 |
| 2 | C2-O3-B4-O5 1°; O3-B4-O5-H15 0°; O3-B4-C6-C7 -1°; C9-C10-C11-N12 92°; C10-C11-N12-H21 59° | 0.65 |
| 3 | C2-O3-B4-O5 -1°; O3-B4-O5-H15 0°; O3-B4-C6-C7 -180°; C9-C10-C11-N12 -87°; C10-C11-N12-H21 -58° | 0.69 |
| 4 | C2-O3-B4-O5 0°; O3-B4-O5-H15 0°; O3-B4-C6-C7 -179°; C9-C10-C11-N12 -140°; C10-C11-N12-H21 66° | 1.44 |

C=C[C@H](c1nnon1)c1ccccc1C(=O)N[C@]1(C)CS1

| conformer | shape | relative energy (kJ/mol) |
| --- | --- | --- |
| 1 | C1-C2-C3-C4 -123°; C2-C3-C4-N5 172°; C2-C3-C9-C10 53°; C13-C14-C15-O16 -49°; C14-C15-N17-C18 178°; hydrogen bond N17-H···N5 2.17 Å | 0.00 |
| 2 | C1-C2-C3-C4 -120°; C2-C3-C4-N5 163°; C2-C3-C9-C10 99°; C13-C14-C15-O16 135°; C14-C15-N17-C18 178° | 0.81 |
| 3 | C1-C2-C3-C4 -121°; C2-C3-C4-N5 27°; C2-C3-C9-C10 -97°; C13-C14-C15-O16 134°; C14-C15-N17-C18 179° | 1.37 |
| 4 | C1-C2-C3-C4 -131°; C2-C3-C4-N5 168°; C2-C3-C9-C10 36°; C13-C14-C15-O16 -134°; C14-C15-N17-C18 174° | 1.53 |
| 5 | C1-C2-C3-C4 -121°; C2-C3-C4-N5 62°; C2-C3-C9-C10 -131°; C13-C14-C15-O16 75°; C14-C15-N17-C18 -171°; hydrogen bond N17-H···N8 2.15 Å | 10.08 |